Conformers (calculated, gas phase, atoms numbered as in the SMILES, hydrogens last, ±0.004 eV):

**C=C[C@H](F)N/C=C/Cc1ccccc1**

conformer: shape | relative energy (eV)
1: C1-C2-C3-F4 3°; C2-C3-N5-C6 -173°; C3-N5-C6-C7 -147°; C6-C7-C8-C9 -118°; C7-C8-C9-C10 -133° | 0.000
2: C1-C2-C3-F4 1°; C2-C3-N5-C6 -171°; C3-N5-C6-C7 -150°; C6-C7-C8-C9 -1°; C7-C8-C9-C10 -87° | 0.001
3: C1-C2-C3-F4 145°; C2-C3-N5-C6 -171°; C3-N5-C6-C7 -147°; C6-C7-C8-C9 -117°; C7-C8-C9-C10 -130° | 0.007
4: C1-C2-C3-F4 3°; C2-C3-N5-C6 -172°; C3-N5-C6-C7 2°; C6-C7-C8-C9 4°; C7-C8-C9-C10 -93° | 0.013
5: C1-C2-C3-F4 -2°; C2-C3-N5-C6 56°; C3-N5-C6-C7 151°; C6-C7-C8-C9 -115°; C7-C8-C9-C10 -140° | 0.037

**C=C[C@H](F)N/C=C\Cc1ccccc1**

1: C1-C2-C3-F4 5°; C2-C3-N5-C6 -174°; C3-N5-C6-C7 -154°; C6-C7-C8-C9 39°; C7-C8-C9-C10 -130° | 0.000
2: C1-C2-C3-F4 142°; C2-C3-N5-C6 -173°; C3-N5-C6-C7 -154°; C6-C7-C8-C9 35°; C7-C8-C9-C10 -128° | 0.006
3: C1-C2-C3-F4 142°; C2-C3-N5-C6 -168°; C3-N5-C6-C7 -155°; C6-C7-C8-C9 -87°; C7-C8-C9-C10 -153° | 0.023
4: C1-C2-C3-F4 4°; C2-C3-N5-C6 -170°; C3-N5-C6-C7 -151°; C6-C7-C8-C9 -95°; C7-C8-C9-C10 43° | 0.025
5: C1-C2-C3-F4 3°; C2-C3-N5-C6 -170°; C3-N5-C6-C7 -148°; C6-C7-C8-C9 115°; C7-C8-C9-C10 129° | 0.028

**O=[N+]([O-])CS(=O)(=O)NCCc1ccccc1**

1: O1-N2-C4-S5 -150°; N2-C4-S5-O6 -179°; C4-S5-N8-C9 -91°; S5-N8-C9-C10 111°; N8-C9-C10-C11 -64° | 0.000
2: O1-N2-C4-S5 -67°; N2-C4-S5-O6 -51°; C4-S5-N8-C9 63°; S5-N8-C9-C10 166°; N8-C9-C10-C11 60° | 0.074
3: O1-N2-C4-S5 66°; N2-C4-S5-O6 174°; C4-S5-N8-C9 105°; S5-N8-C9-C10 87°; N8-C9-C10-C11 58° | 0.105
4: O1-N2-C4-S5 -65°; N2-C4-S5-O6 -180°; C4-S5-N8-C9 62°; S5-N8-C9-C10 160°; N8-C9-C10-C11 -180° | 0.119

**C#C[C@H]1[C@H]2OCNC[C@H]2[C@H](N)[C@@]1(Cl)C(=C)N(C)C**

1: C9-C10-N11-H29 177°; C10-C12-C14-C15 18°; C12-C14-N16-C17 -45°; C3 on C4 equatorial; C10 on C9 axial | 0.000
2: C9-C10-N11-H29 -75°; C10-C12-C14-C15 -151°; C12-C14-N16-C17 -162°; C3 on C4 equatorial; C10 on C9 axial | 0.145
3: C9-C10-N11-H29 -59°; C10-C12-C14-C15 -20°; C12-C14-N16-C17 -163° | 0.240
4: C9-C10-N11-H29 69°; C10-C12-C14-C15 18°; C12-C14-N16-C17 173°; C3 on C4 equatorial; C10 on C9 axial | 0.257

**C#C[C@H]1[C@H]2OCNC[C@H]2[C@@H](N)[C@]1(Cl)C(=C)N(C)C**

1: C9-C10-N11-H29 179°; C10-C12-C14-C15 29°; C12-C14-N16-C17 -55°; C3 on C4 equatorial; C10 on C9 axial; hydrogen bond N11-H···O5 2.21 Å | 0.000
2: C9-C10-N11-H29 -165°; C10-C12-C14-C15 -129°; C12-C14-N16-C17 -128°; C3 on C4 equatorial; C10 on C9 axial | 0.141
3: C9-C10-N11-H29 62°; C10-C12-C14-C15 -143°; C12-C14-N16-C17 -173°; C3 on C4 equatorial; C10 on C9 axial | 0.202
4: C9-C10-N11-H29 -76°; C10-C12-C14-C15 -124°; C12-C14-N16-C17 -123°; C3 on C4 equatorial; C10 on C9 axial | 0.218
5: C9-C10-N11-H29 71°; C10-C12-C14-C15 -129°; C12-C14-N16-C17 74° | 0.238

**C#C[C@H]1[C@H]2OCNC[C@@H]2[C@H](N)[C@@]1(Cl)C(=C)N(C)C**

1: C9-C10-N11-H29 167°; C10-C12-C14-C15 142°; C12-C14-N16-C17 -79°; C3 on C4 equatorial; C10 on C9 equatorial | 0.000
2: C9-C10-N11-H29 -62°; C10-C12-C14-C15 -24°; C12-C14-N16-C17 -163°; C3 on C4 equatorial; C10 on C9 equatorial | 0.018
3: C9-C10-N11-H29 76°; C10-C12-C14-C15 -22°; C12-C14-N16-C17 -165°; C3 on C4 equatorial; C10 on C9 equatorial | 0.075
4: C9-C10-N11-H29 -69°; C10-C12-C14-C15 -17°; C12-C14-N16-C17 58° | 0.178